# Bond dissociation enthalpy by substituent (computed, gas phase, 298.15 K, from a machine-learned potential, ±0.02 eV)

substituent	molecule	product	bond dissociation enthalpy (eV)
nitro	O=[N+]([O-])c1cccc(OCO)c1	O=[N+]([O-])c1cc[c]c(OCO)c1 + [H]	4.943
hydroxymethyl	OCOc1cccc(CO)c1	OCOc1[c]ccc(CO)c1 + [H]	4.899
fluoro	OCOc1cccc(F)c1	OCOc1[c]ccc(F)c1 + [H]	4.937
aminomethyl	NCc1cccc(OCO)c1	NCc1cc[c]c(OCO)c1 + [H]	4.902
vinyl	C=Cc1cccc(OCO)c1	C=Cc1cc[c]c(OCO)c1 + [H]	4.913
ethyl	CCc1cccc(OCO)c1	CCc1cc[c]c(OCO)c1 + [H]	4.926
carbamoyl	NC(=O)c1cccc(OCO)c1	NC(=O)c1cc[c]c(OCO)c1 + [H]	4.935
phenyl	OCOc1cccc(-c2ccccc2)c1	OCOc1[c]ccc(-c2ccccc2)c1 + [H]	4.908
methoxy	COc1cccc(OCO)c1	COc1cc[c]c(OCO)c1 + [H]	4.921
acetamido	CC(=O)Nc1cccc(OCO)c1	CC(=O)Nc1cc[c]c(OCO)c1 + [H]	4.955
ethynyl	C#Cc1cccc(OCO)c1	C#Cc1cc[c]c(OCO)c1 + [H]	4.913
cyclopropyl	OCOc1cccc(C2CC2)c1	OCOc1[c]ccc(C2CC2)c1 + [H]	4.909
trifluoromethyl	OCOc1cccc(C(F)(F)F)c1	OCOc1[c]ccc(C(F)(F)F)c1 + [H]	4.933
methylthio	CSc1cccc(OCO)c1	CSc1cc[c]c(OCO)c1 + [H]	4.948
H	OCOc1ccccc1	OCOc1[c]cccc1 + [H]	4.886
methylsulfonyl	CS(=O)(=O)c1cccc(OCO)c1	CS(=O)(=O)c1cc[c]c(OCO)c1 + [H]	4.941
cyano	N#Cc1cccc(OCO)c1	N#Cc1cc[c]c(OCO)c1 + [H]	4.933
methoxycarbonyl	COC(=O)c1cccc(OCO)c1	COC(=O)c1cc[c]c(OCO)c1 + [H]	4.909
mercapto	OCOc1cccc(S)c1	OCOc1[c]ccc(S)c1 + [H]	4.922
methyl	Cc1cccc(OCO)c1	Cc1cc[c]c(OCO)c1 + [H]	4.895
chloro	OCOc1cccc(Cl)c1	OCOc1[c]ccc(Cl)c1 + [H]	4.931
hydroxy	OCOc1cccc(O)c1	OCOc1[c]ccc(O)c1 + [H]	4.925
carboxy	O=C(O)c1cccc(OCO)c1	O=C(O)c1cc[c]c(OCO)c1 + [H]	4.922
isopropyl	CC(C)c1cccc(OCO)c1	CC(C)c1cc[c]c(OCO)c1 + [H]	4.901
amino	Nc1cccc(OCO)c1	Nc1cc[c]c(OCO)c1 + [H]	4.918
formyl	O=Cc1cccc(OCO)c1	O=Cc1cc[c]c(OCO)c1 + [H]	4.923
benzyl	OCOc1cccc(Cc2ccccc2)c1	OCOc1[c]ccc(Cc2ccccc2)c1 + [H]	4.936
dimethylamino	CN(C)c1cccc(OCO)c1	CN(C)c1cc[c]c(OCO)c1 + [H]	4.917
bromo	OCOc1cccc(Br)c1	OCOc1[c]ccc(Br)c1 + [H]	4.942
acetoxy	CC(=O)Oc1cccc(OCO)c1	CC(=O)Oc1cc[c]c(OCO)c1 + [H]	4.941
tert-butyl	CC(C)(C)c1cccc(OCO)c1	CC(C)(C)c1cc[c]c(OCO)c1 + [H]	4.903
acetyl	CC(=O)c1cccc(OCO)c1	CC(=O)c1cc[c]c(OCO)c1 + [H]	4.924

substituent	molecule	product	bond dissociation enthalpy (eV)
H	CC(C)CC=O	C[CH]C + [CH2]C=O	3.521
acetyl	CC(=O)CC(C)CC=O	C[CH]CC(C)=O + [CH2]C=O	3.540
formyl	CC(CC=O)CC=O	C[CH]CC=O + [CH2]C=O	3.527
carboxy	CC(CC=O)CC(=O)O	C[CH]CC(=O)O + [CH2]C=O	3.541
acetamido	CC(=O)NCC(C)CC=O	C[CH]CNC(C)=O + [CH2]C=O	3.618
dimethylamino	CC(CC=O)CN(C)C	C[CH]CN(C)C + [CH2]C=O	3.557
cyclopropyl	CC(CC=O)CC1CC1	C[CH]CC1CC1 + [CH2]C=O	3.532
fluoro	CC(CF)CC=O	C[CH]CF + [CH2]C=O	3.575
methoxy	COCC(C)CC=O	C[CH]COC + [CH2]C=O	3.594
mercapto	CC(CS)CC=O	C[CH]CS + [CH2]C=O	3.503
carbamoyl	CC(CC=O)CC(N)=O	C[CH]CC(N)=O + [CH2]C=O	3.571
aminomethyl	CC(CC=O)CCN	C[CH]CCN + [CH2]C=O	3.533
cyano	CC(CC#N)CC=O	C[CH]CC#N + [CH2]C=O	3.631
ethyl	CCCC(C)CC=O	C[CH]CCC + [CH2]C=O	3.507
chloro	CC(CCl)CC=O	C[CH]CCl + [CH2]C=O	3.509
ethynyl	C#CCC(C)CC=O	C#CC[CH]C + [CH2]C=O	3.604
acetoxy	CC(=O)OCC(C)CC=O	C[CH]COC(C)=O + [CH2]C=O	3.570
vinyl	C=CCC(C)CC=O	C=CC[CH]C + [CH2]C=O	3.548
trifluoromethyl	CC(CC=O)CC(F)(F)F	C[CH]CC(F)(F)F + [CH2]C=O	3.488
hydroxymethyl	CC(CC=O)CCO	C[CH]CCO + [CH2]C=O	3.600
benzyl	CC(CC=O)CCc1ccccc1	C[CH]CCc1ccccc1 + [CH2]C=O	3.516
isopropyl	CC(C)CC(C)CC=O	C[CH]CC(C)C + [CH2]C=O	3.498
methylsulfonyl	CC(CC=O)CS(C)(=O)=O	C[CH]CS(C)(=O)=O + [CH2]C=O	3.488
hydroxy	CC(CO)CC=O	C[CH]CO + [CH2]C=O	3.591
tert-butyl	CC(CC=O)CC(C)(C)C	C[CH]CC(C)(C)C + [CH2]C=O	3.425
methylthio	CSCC(C)CC=O	C[CH]CSC + [CH2]C=O	3.503
methoxycarbonyl	COC(=O)CC(C)CC=O	C[CH]CC(=O)OC + [CH2]C=O	3.543
methyl	CCC(C)CC=O	C[CH]CC + [CH2]C=O	3.506
amino	CC(CN)CC=O	C[CH]CN + [CH2]C=O	3.588
bromo	CC(CBr)CC=O	C[CH]CBr + [CH2]C=O	3.424
nitro	CC(CC=O)C[N+](=O)[O-]	C[CH]C[N+](=O)[O-] + [CH2]C=O	3.552
phenyl	CC(CC=O)Cc1ccccc1	C[CH]Cc1ccccc1 + [CH2]C=O	3.569